# Geometry, calculated (isolated molecules, Å, at the energy minimum)

## C(=C/[C@H]1C[C@@H]2OCC[C@@H]12)/c1ccccn1, C13H15NO

30
C(=C/[C@H]1C[C@@H]2OCC[C@@H]12)/c1ccccn1 C13H15NO
H -0.828 2.432 -1.662
H 3.255 0.232 1.944
N -1.845 -0.324 -0.055
C 2.749 -0.645 1.541
H -4.206 -0.127 2.338
H -2.818 -1.739 1.064
H 2.534 0.457 -0.780
H -2.324 3.004 0.084
C -3.510 0.225 1.592
C -1.705 0.985 -0.323
C -0.737 1.402 -1.341
H -0.220 -1.427 -1.831
H 0.583 -0.751 2.014
H 2.106 -2.264 -2.107
C 2.033 -1.181 -2.037
C 1.230 -0.335 1.244
H 0.860 1.153 -2.632
O 3.416 -1.040 0.304
C 1.143 -0.991 -0.113
C -3.370 1.578 1.308
H 2.434 -0.710 -2.932
C -2.461 1.961 0.337
C 0.588 -0.755 -1.559
H 1.136 -2.075 0.023
H -3.959 2.317 1.833
C -2.729 -0.676 0.879
H 1.063 0.741 1.183
C 2.479 -0.635 -0.668
C 0.242 0.662 -1.887
H 2.861 -1.472 2.239

Rotational constants (GHz): 1.226, 0.386, 0.342

## COc1csc(C(=O)O)n1, C5H5NO3S

15
COc1csc(C(=O)O)n1 C5H5NO3S
C -0.859 2.075 1.133
H -1.816 0.263 -2.498
N 0.211 -0.168 0.122
O 2.133 -1.786 1.171
O -1.317 1.610 -0.134
O 2.004 -3.136 -0.604
H -1.431 2.974 1.333
H -1.043 1.331 1.906
C 0.599 -1.238 -0.538
C -0.746 0.485 -0.585
C 1.640 -2.156 -0.017
H 0.204 2.305 1.099
C -1.088 -0.087 -1.788
H 1.681 -0.970 1.431
S -0.170 -1.500 -2.031

Rotational constants (GHz): 1.990, 0.875, 0.610

## Nc1nnc([N+](=O)[O-])c(OCNOC(F)(F)F)c1S(N)(=O)=O, C6H7F3N6O6S

29
Nc1nnc([N+](=O)[O-])c(OCNOC(F)(F)F)c1S(N)(=O)=O C6H7F3N6O6S
O 1.287 1.878 -1.118
N -2.850 -0.517 -0.717
O -0.085 1.770 -3.181
H 1.926 -2.024 1.401
H 2.808 -0.501 1.029
H -2.007 1.559 -2.992
C 0.307 1.778 2.458
C 1.834 -0.969 1.161
H -3.559 0.984 -2.407
N 1.068 -0.358 2.203
H 1.735 0.252 -3.780
O 0.139 -3.218 1.188
H 1.352 -0.736 3.101
C -1.110 -1.460 0.429
C -0.120 -0.757 -0.272
N -2.401 -1.314 0.216
F -0.599 1.624 1.504
C -1.976 0.186 -1.477
O 1.426 1.028 2.251
C -0.583 0.099 -1.262
F -0.275 1.480 3.615
O 1.214 -0.810 -0.118
N 1.591 0.038 -2.804
O -1.491 -2.513 2.438
S 0.595 1.119 -2.102
N -2.557 0.951 -2.413
N -0.804 -2.467 1.441
F 0.702 3.033 2.484
H 2.432 -0.135 -2.276

Rotational constants (GHz): 0.332, 0.259, 0.209

## CO/C(CC(F)(F)F)=N\CC(F)(F)F, C6H7F6NO

21
CO/C(CC(F)(F)F)=N\CC(F)(F)F C6H7F6NO
C 0.898 -0.009 1.501
C 0.712 -1.412 2.034
H -0.940 1.426 -1.863
C 0.280 0.179 0.141
H 1.963 0.206 1.513
F 1.205 -2.339 1.196
H 2.710 -0.500 -1.928
H 0.393 0.661 2.189
C -1.482 0.699 -1.256
N -0.921 0.570 0.068
C -2.911 1.168 -1.148
H 2.910 0.541 -0.510
O 0.987 -0.100 -0.979
F -3.672 0.312 -0.467
F -3.005 2.358 -0.551
H 2.620 -1.210 -0.306
F -3.443 1.292 -2.373
F -0.566 -1.706 2.238
H -1.486 -0.250 -1.794
F 1.355 -1.553 3.198
C 2.393 -0.332 -0.904

Rotational constants (GHz): 1.172, 0.327, 0.285

## CCOc1ccccc1CSc1cccc2ccccc12, C19H18OS

39
CCOc1ccccc1CSc1cccc2ccccc12 C19H18OS
H 0.073 -1.611 1.842
C -0.652 -1.584 1.042
H 0.321 3.187 -2.211
H -3.649 2.743 0.282
C -2.052 1.866 1.441
H 2.139 1.626 2.865
H 1.224 2.232 1.477
H -3.263 -1.484 -1.821
H -1.883 -3.497 -1.473
O 1.031 1.199 -0.664
C 1.455 1.348 2.064
C 1.787 0.193 -0.152
C -1.249 0.769 1.653
C -0.267 2.276 -2.311
H 2.064 -0.938 -1.964
H -0.225 -3.558 0.379
C -3.182 0.771 -0.382
H 3.022 -0.684 2.869
C 2.827 -0.735 1.805
H 3.418 -2.678 -0.897
H 0.003 0.143 -2.103
C -2.380 -0.380 -0.193
C -1.412 -0.404 0.850
C -2.528 -1.517 -1.027
H 3.924 -2.562 1.530
H -1.112 2.326 -1.628
H -3.921 0.767 -1.173
H -1.921 2.737 2.067
C 3.326 -1.796 1.058
C 2.281 -0.867 -0.910
C -1.761 -2.636 -0.830
C 0.581 1.067 -2.006
H 1.440 1.014 -2.681
C -3.030 1.868 0.425
H -0.644 2.218 -3.332
C -0.821 -2.670 0.221
C 2.051 0.261 1.224
S -0.059 0.847 2.965
C 3.044 -1.858 -0.300

Rotational constants (GHz): 0.401, 0.287, 0.262

## F[C@H]1CCCCN[C@H]1NC[C@H]1CCCN1, C11H22FN3

37
F[C@H]1CCCCN[C@H]1NC[C@H]1CCCN1 C11H22FN3
H -1.856 1.912 2.870
C -3.337 0.160 -0.437
F -1.671 -1.506 -0.588
H 0.455 -0.213 -2.276
C 2.473 -0.215 -1.571
H 3.147 -0.772 1.204
H 2.842 -0.043 -2.590
H 4.854 -0.540 0.794
C 3.749 -1.906 -0.510
H -1.703 0.066 -1.817
N 2.499 -1.644 -1.220
H -2.229 2.327 1.208
C -3.491 0.791 2.050
C 1.044 0.303 -1.504
H -0.849 1.658 -0.333
C -2.138 1.484 1.908
H -3.935 -0.382 -1.171
H -4.270 1.557 2.028
C 3.428 0.450 -0.557
H 2.934 1.261 -0.026
C -0.824 0.620 0.044
H 0.542 -0.873 0.050
H 4.619 -1.958 -1.180
H -3.551 0.307 3.026
C -3.759 -0.257 0.972
H -4.824 -0.490 0.970
N 0.517 0.119 -0.164
H -3.237 -1.179 1.224
H 4.295 0.857 -1.077
H 3.685 -2.841 0.043
H -0.202 0.822 1.915
C 3.856 -0.681 0.383
H 2.384 -2.232 -2.033
N -1.078 0.579 1.474
H 1.034 1.370 -1.743
H -3.522 1.224 -0.608
C -1.883 -0.137 -0.758

Rotational constants (GHz): 1.320, 0.287, 0.267